Relaxed molecules, calculated positions (Å). Atoms in the order of the SMILES, hydrogens last

| atom | x (Å) | y (Å) | z (Å) |
| --- | --- | --- | --- |
| C1 | 0.232 | -0.472 | -2.264 |
| C2 | 0.839 | -0.207 | -1.107 |
| C3 | 0.389 | -0.756 | 0.209 |
| C4 | -0.242 | 0.324 | 1.082 |
| O5 | 0.732 | 1.281 | 1.316 |
| O6 | -0.668 | -0.179 | 2.311 |
| O7 | -1.385 | 0.871 | 0.481 |
| H8 | -0.611 | -1.148 | -2.313 |
| H9 | 0.573 | -0.035 | -3.192 |
| H10 | 1.683 | 0.472 | -1.086 |
| H11 | 1.225 | -1.172 | 0.770 |
| H12 | -0.356 | -1.537 | 0.064 |
| H13 | 0.361 | 1.903 | 1.950 |
| H14 | -1.600 | -0.391 | 2.217 |
| H15 | -1.170 | 1.048 | -0.440 |

Bonds of each atom but hydrogen, with their lengths:
C1: C2 1.333, H8 1.082, H9 1.081
C2: C1 1.333, C3 1.495, H10 1.083
C3: C2 1.495, C4 1.525, H11 1.089, H12 1.089
C4: C3 1.525, O5 1.385, O6 1.395, O7 1.402
O5: C4 1.385, H13 0.963
O6: C4 1.395, H14 0.960
O7: C4 1.402, H15 0.962

Double bond: C1=C2

SMILES: C=CCC(O)(O)O

| atom | x (Å) | y (Å) | z (Å) |
| --- | --- | --- | --- |
| C1 | -1.538 | 2.868 | 1.490 |
| C2 | -1.387 | 2.629 | 0.318 |
| C3 | -1.165 | 2.319 | -1.093 |
| C4 | 0.297 | 1.973 | -1.400 |
| C5 | 0.861 | 0.850 | -0.537 |
| C6 | 0.069 | -0.450 | -0.650 |
| P7 | 0.898 | -1.817 | 0.197 |
| C8 | 0.743 | -1.447 | 1.955 |
| C9 | -0.181 | -3.236 | -0.066 |
| O10 | 2.290 | -2.031 | -0.248 |
| H11 | -1.683 | 3.098 | 2.516 |
| H12 | -1.814 | 1.488 | -1.377 |
| H13 | -1.472 | 3.172 | -1.699 |
| H14 | 0.906 | 2.867 | -1.262 |
| H15 | 0.366 | 1.696 | -2.454 |
| H16 | 1.894 | 0.658 | -0.826 |
| H17 | 0.874 | 1.179 | 0.504 |
| H18 | -0.939 | -0.343 | -0.243 |
| H19 | -0.025 | -0.749 | -1.698 |
| H20 | 1.329 | -0.560 | 2.186 |
| H21 | 1.144 | -2.284 | 2.524 |
| H22 | -0.296 | -1.279 | 2.238 |
| H23 | 0.218 | -4.089 | 0.481 |
| H24 | -0.191 | -3.479 | -1.127 |
| H25 | -1.197 | -3.034 | 0.269 |

Bonds of each atom but hydrogen, with their lengths:
C1: C2 1.206, H11 1.061
C2: C1 1.206, C3 1.462
C3: C2 1.462, C4 1.533, H12 1.092, H13 1.090
C4: C3 1.533, C5 1.524, H14 1.090, H15 1.092
C5: C4 1.524, C6 1.526, H16 1.090, H17 1.092
C6: C5 1.526, P7 1.809, H18 1.092, H19 1.094
P7: C6 1.809, C8 1.803, C9 1.802, O10 1.477
C8: P7 1.803, H20 1.088, H21 1.089, H22 1.090
C9: P7 1.802, H23 1.089, H24 1.089, H25 1.089
O10: P7 1.477

Double bond: P7=O10
Triple bond: C1#C2

SMILES: C#CCCCCP(C)(C)=O

| atom | x (Å) | y (Å) | z (Å) |
| --- | --- | --- | --- |
| C1 | 2.145 | -2.974 | 1.486 |
| C2 | 1.574 | -2.010 | 0.551 |
| C3 | 1.112 | -1.222 | -0.237 |
| C4 | 0.539 | -0.240 | -1.155 |
| C5 | -0.226 | 0.868 | -0.405 |
| C6 | -1.405 | 0.314 | 0.370 |
| C7 | -2.076 | 1.350 | 1.224 |
| O8 | -1.691 | 2.491 | 1.320 |
| C9 | -0.701 | 1.881 | -1.418 |
| O10 | -1.797 | 1.907 | -1.914 |
| O11 | 0.277 | 2.738 | -1.763 |
| H12 | 3.232 | -2.919 | 1.479 |
| H13 | 1.803 | -2.779 | 2.500 |
| H14 | 1.855 | -3.989 | 1.219 |
| H15 | 1.335 | 0.214 | -1.746 |
| H16 | -0.140 | -0.737 | -1.851 |
| H17 | 0.464 | 1.371 | 0.271 |
| H18 | -2.155 | -0.101 | -0.308 |
| H19 | -1.080 | -0.505 | 1.019 |
| H20 | -2.963 | 1.011 | 1.784 |
| H21 | -0.101 | 3.330 | -2.427 |

Bonds of each atom but hydrogen, with their lengths:
C1: C2 1.459, H12 1.088, H13 1.088, H14 1.089
C2: C1 1.459, C3 1.206
C3: C2 1.206, C4 1.461
C4: C3 1.461, C5 1.541, H15 1.090, H16 1.092
C5: C4 1.541, C6 1.516, C9 1.509, H17 1.089
C6: C5 1.516, C7 1.501, H18 1.093, H19 1.094
C7: C6 1.501, O8 1.208, H20 1.102
O8: C7 1.208
C9: C5 1.509, O10 1.203, O11 1.345
O10: C9 1.203
O11: C9 1.345, H21 0.967

Double bonds: C7=O8, C9=O10
Triple bond: C2#C3

SMILES: CC#CC[C@H](CC=O)C(=O)O

| atom | x (Å) | y (Å) | z (Å) |
| --- | --- | --- | --- |
| N1 | -0.207 | 0.922 | 1.310 |
| C2 | -0.095 | -0.068 | 0.553 |
| F3 | -0.379 | -1.328 | 0.936 |
| C4 | 0.386 | 0.001 | -0.850 |
| Br5 | -1.045 | -0.470 | -2.073 |
| H6 | -0.538 | 0.644 | 2.231 |
| H7 | 1.186 | -0.711 | -1.025 |
| H8 | 0.693 | 1.012 | -1.081 |

Bonds of each atom but hydrogen, with their lengths:
N1: C2 1.251, H6 1.017
C2: N1 1.251, F3 1.347, C4 1.485
F3: C2 1.347
C4: C2 1.485, Br5 1.940, H7 1.085, H8 1.082
Br5: C4 1.940

Double bond: N1=C2

SMILES: N=C(F)CBr